Acidities (computed, isolated molecules, 298.15 K, machine-learned potential, ±0.02 eV)

C=C(C)NC(=S)NP(C)C

| ion formed | atom | deprotonation enthalpy (eV) |
| --- | --- | --- |
| C=C(C)NC(=S)[N-]P(C)C | N | 14.582 |
| C=C(C)[N-]C(=S)NP(C)C | N | 14.773 |

C=C(C)NC(=S)NS(C)=O

| ion formed | atom | deprotonation enthalpy (eV) |
| --- | --- | --- |
| C=C(C)NC(=S)[N-]S(C)=O | N | 14.097 |
| C=C(C)[N-]C(=S)NS(C)=O | N | 14.360 |

C=CCNC(N)=S

| ion formed | atom | deprotonation enthalpy (eV) |
| --- | --- | --- |
| C=CC[N-]C(N)=S | N | 14.926 |
| C=CCNC([NH-])=S | N | 14.991 |

C=CNC(=S)NC1CCC1

| ion formed | atom | deprotonation enthalpy (eV) |
| --- | --- | --- |
| C=CNC(=S)[N-]C1CCC1 | N | 14.654 |
| C=C[N-]C(=S)NC1CCC1 | N | 14.698 |

C=CNC(=S)NCF

| ion formed | atom | deprotonation enthalpy (eV) |
| --- | --- | --- |
| C=CNC(=S)[N-]CF | N | 14.451 |
| C=C[N-]C(=S)NCF | N | 14.484 |

C=CNC(=S)NCl

| ion formed | atom | deprotonation enthalpy (eV) |
| --- | --- | --- |
| C=CNC(=S)[N-]Cl | N | 14.190 |
| C=C[N-]C(=S)NCl | N | 14.442 |

C=CNC(=S)Nc1ccc(Cl)cc1

| ion formed | atom | deprotonation enthalpy (eV) |
| --- | --- | --- |
| C=CNC(=S)[N-]c1ccc(Cl)cc1 | N | 14.257 |
| C=C[N-]C(=S)Nc1ccc(Cl)cc1 | N | 14.296 |

C=CNC(N)=S

| ion formed | atom | deprotonation enthalpy (eV) |
| --- | --- | --- |
| C=C[N-]C(N)=S | N | 14.687 |
| C=CNC([NH-])=S | N | 14.712 |

CC#CNC(=S)NCc1ccccc1

| ion formed | atom | deprotonation enthalpy (eV) |
| --- | --- | --- |
| CC#C[N-]C(=S)NCc1ccccc1 | N | 14.610 |
| CC#CNC(=S)[N-]Cc1ccccc1 | N | 14.786 |

CC#CNC(=S)NS

| ion formed | atom | deprotonation enthalpy (eV) |
| --- | --- | --- |
| CC#CNC(=S)N[S-] | S | 13.982 |
| CC#CNC(=S)[N-]S | N | 14.330 |
| CC#C[N-]C(=S)NS | N | 14.354 |

CC#CNC(N)=S

| ion formed | atom | deprotonation enthalpy (eV) |
| --- | --- | --- |
| CC#C[N-]C(N)=S | N | 14.660 |
| CC#CNC([NH-])=S | N | 14.930 |

CC(=O)CNC(=S)NC(C)(C)C

| ion formed | atom | deprotonation enthalpy (eV) |
| --- | --- | --- |
| CC(=O)C[N-]C(=S)NC(C)(C)C | N | 14.669 |
| CC(=O)CNC(=S)[N-]C(C)(C)C | N | 14.796 |
| [CH2-]C(=O)CNC(=S)NC(C)(C)C | C | 14.952 |
| CC(=O)[CH-]NC(=S)NC(C)(C)C | C | 15.041 |